## Conformers, calculated (gas phase, atoms numbered as in the SMILES, hydrogens last, from a machine-learned potential, ±0.4 kJ/mol)

### CS[C@H]1CC[C@H](C(=O)[C@H](NN)[C@@H](Cc2nccs2)NNC=O)N1C

conformer: shape, relative energy (kJ/mol)
1: C1-S2-C3-C4 -61°; C5-C6-C7-O8 -83°; C6-C7-C9-N10 -99°; C7-C9-N10-N11 -53°; C9-N10-N11-H36 26°; hydrogen bond N11-H···O8 2.13 Å; hydrogen bond N20-H···N15 2.15 Å, 0.0
2: C1-S2-C3-C4 155°; C5-C6-C7-O8 -114°; C6-C7-C9-N10 -130°; C7-C9-N10-N11 -179°; C9-N10-N11-H36 -144°; hydrogen bond N11-H···O22 2.14 Å; hydrogen bond N19-H···O8 2.23 Å, 5.5
3: C1-S2-C3-C4 -60°; C5-C6-C7-O8 -74°; C6-C7-C9-N10 -45°; C7-C9-N10-N11 -71°; C9-N10-N11-H36 -87°; hydrogen bond N19-H···O8 2.08 Å, 6.6
4: C1-S2-C3-C4 77°; C5-C6-C7-O8 99°; C6-C7-C9-N10 -86°; C7-C9-N10-N11 132°; C9-N10-N11-H36 27°; hydrogen bond N19-H···O8 2.20 Å, 12.3
5: C1-S2-C3-C4 173°; C5-C6-C7-O8 -81°; C6-C7-C9-N10 10°; C7-C9-N10-N11 -78°; C9-N10-N11-H36 -89°; hydrogen bond N11-H···O22 2.12 Å, 26.8

### CS[C@H]1CC[C@H](C(=O)[C@@H](NN)[C@@H](Cc2nccs2)NNC=O)N1C

1: C1-S2-C3-C4 -60°; C5-C6-C7-O8 -79°; C6-C7-C9-N10 178°; C7-C9-N10-N11 -81°; C9-N10-N11-H36 -155°, 0.0
2: C1-S2-C3-C4 76°; C5-C6-C7-O8 -114°; C6-C7-C9-N10 38°; C7-C9-N10-N11 73°; C9-N10-N11-H36 -106°; hydrogen bond N20-H···O8 2.13 Å, 17.0
3: C1-S2-C3-C4 -60°; C5-C6-C7-O8 -81°; C6-C7-C9-N10 -171°; C7-C9-N10-N11 43°; C9-N10-N11-H36 -45°; hydrogen bond N11-H···O8 2.10 Å, 18.3
4: C1-S2-C3-C4 -177°; C5-C6-C7-O8 -141°; C6-C7-C9-N10 56°; C7-C9-N10-N11 68°; C9-N10-N11-H36 -153°, 22.3
5: C1-S2-C3-C4 176°; C5-C6-C7-O8 -50°; C6-C7-C9-N10 -39°; C7-C9-N10-N11 -58°; C9-N10-N11-H36 -79°; hydrogen bond N20-H···O8 2.29 Å, 29.6

### CS[C@H]1CC[C@@H](C(=O)[C@H](NN)[C@H](Cc2nccs2)NNC=O)N1C

1: C1-S2-C3-C4 168°; C5-C6-C7-O8 -116°; C6-C7-C9-N10 -115°; C7-C9-N10-N11 176°; C9-N10-N11-H36 89°; hydrogen bond N19-H···N15 2.21 Å; hydrogen bond N20-H···N23 2.22 Å, 0.0
2: C1-S2-C3-C4 -60°; C5-C6-C7-O8 -95°; C6-C7-C9-N10 -76°; C7-C9-N10-N11 167°; C9-N10-N11-H36 96°; hydrogen bond N10-H···N15 2.27 Å, 8.6
3: C1-S2-C3-C4 77°; C5-C6-C7-O8 106°; C6-C7-C9-N10 -91°; C7-C9-N10-N11 163°; C9-N10-N11-H36 -87°; hydrogen bond N19-H···N15 2.24 Å, 13.7
4: C1-S2-C3-C4 176°; C5-C6-C7-O8 -4°; C6-C7-C9-N10 -115°; C7-C9-N10-N11 92°; C9-N10-N11-H36 157°; hydrogen bond N20-H···N15 2.02 Å, 24.8
5: C1-S2-C3-C4 164°; C5-C6-C7-O8 -109°; C6-C7-C9-N10 -103°; C7-C9-N10-N11 -80°; C9-N10-N11-H36 49°; hydrogen bond N11-H···O8 2.19 Å, 26.4